**Vibrations (calculated, gas phase, harmonic)**

**NS(=O)(=O)C[P@](C/C=N\O)c1nccs1, C6H10N3O3PS2**

Vibrational wavenumbers, cm⁻¹: 45, 51, 67, 76, 108, 117, 149, 158, 192, 222, 252, 265, 303, 336, 366, 416, 428, 449, 481, 506, 522, 533, 570, 630, 645, 661, 684, 727, 745, 753, 773, 783, 810, 876, 896, 904, 907, 914, 918, 1023, 1051, 1079, 1133, 1157, 1179, 1187, 1188, 1214, 1240, 1338, 1351, 1391, 1392, 1412, 1419, 1458, 1508, 1620, 1706, 3060, 3072, 3123, 3167, 3184, 3234, 3266, 3420, 3588, 3832
Zero-point energy: 468 kJ/mol
Entropy at 298.15 K (vibrations below 60 cm^-1 counted as 60): 525.4 J/(mol K)
Rotational constants (GHz): 0.663, 0.369, 0.291

**CSC[C@H](O)C=O, C4H8O2S**

Vibrational wavenumbers, cm⁻¹: 39, 102, 124, 166, 205, 252, 299, 358, 460, 575, 662, 724, 762, 834, 849, 981, 990, 1005, 1046, 1139, 1226, 1264, 1316, 1346, 1362, 1394, 1442, 1458, 1471, 1495, 1777, 2950, 2979, 3052, 3056, 3110, 3142, 3175, 3710
Zero-point energy: 313 kJ/mol
Entropy at 298.15 K (vibrations below 60 cm^-1 counted as 60): 382.6 J/(mol K)
Rotational constants (GHz): 3.367, 1.439, 1.363

**C#C[C@H]1CCC(=O)[C@H](C(F)(F)F)C1, C9H9F3O**

Vibrational wavenumbers, cm⁻¹: 46, 69, 90, 127, 144, 185, 228, 282, 294, 356, 382, 419, 451, 495, 527, 536, 565, 586, 655, 657, 713, 729, 762, 813, 851, 910, 964, 974, 1037, 1055, 1075, 1127, 1149, 1166, 1194, 1220, 1265, 1278, 1282, 1307, 1323, 1349, 1362, 1372, 1395, 1410, 1479, 1494, 1508, 1779, 2175, 3042, 3053, 3054, 3067, 3097, 3107, 3114, 3130, 3462
Zero-point energy: 435 kJ/mol
Entropy at 298.15 K (vibrations below 60 cm^-1 counted as 60): 450.7 J/(mol K)
Rotational constants (GHz): 1.190, 0.620, 0.485

**C#C[C@H]1CCC(=O)[C@@H](C(F)(F)F)C1, C9H9F3O**

Vibrational wavenumbers, cm⁻¹: 55, 79, 102, 113, 161, 182, 224, 281, 286, 333, 364, 411, 436, 502, 516, 528, 568, 593, 657, 658, 703, 713, 776, 846, 853, 912, 961, 997, 1025, 1074, 1091, 1112, 1134, 1150, 1186, 1215, 1242, 1278, 1307, 1309, 1317, 1342, 1354, 1368, 1398, 1426, 1478, 1498, 1512, 1790, 2176, 3014, 3032, 3048, 3052, 3061, 3108, 3121, 3128, 3462
Zero-point energy: 434 kJ/mol
Entropy at 298.15 K (vibrations below 60 cm^-1 counted as 60): 450.6 J/(mol K)
Rotational constants (GHz): 1.292, 0.553, 0.432

**CC(=O)CC(=N)CC(C)C, C8H15NO**

Vibrational wavenumbers, cm⁻¹: 31, 68, 88, 101, 147, 153, 182, 220, 250, 300, 356, 377, 405, 434, 488, 520, 568, 634, 790, 846, 849, 899, 912, 935, 945, 973, 985, 1028, 1055, 1092, 1144, 1157, 1176, 1203, 1248, 1260, 1288, 1313, 1375, 1392, 1398, 1402, 1410, 1425, 1471, 1478, 1484, 1485, 1491, 1501, 1511, 1513, 1686, 1770, 3016, 3025, 3027, 3043, 3050, 3068, 3069, 3098, 3104, 3113, 3117, 3118, 3137, 3166, 3443
Zero-point energy: 579 kJ/mol
Entropy at 298.15 K (vibrations below 60 cm^-1 counted as 60): 449.5 J/(mol K)
Rotational constants (GHz): 1.814, 0.925, 0.771

**CS(=O)(=O)C/C=C/c1ccncc1C(N)=O, C10H12N2O3S**

Vibrational wavenumbers, cm⁻¹: 33, 47, 55, 65, 104, 113, 147, 197, 207, 225, 249, 277, 299, 309, 336, 352, 376, 427, 446, 464, 505, 544, 557, 581, 621, 657, 694, 736, 764, 785, 803, 831, 857, 889, 924, 962, 965, 985, 991, 1006, 1068, 1081, 1096, 1148, 1164, 1181, 1197, 1244, 1263, 1269, 1327, 1330, 1354, 1357, 1376, 1392, 1440, 1451, 1462, 1465, 1524, 1595, 1626, 1633, 1705, 1743, 3062, 3064, 3129, 3167, 3168, 3175, 3177, 3180, 3182, 3205, 3604, 3742
Zero-point energy: 567 kJ/mol
Entropy at 298.15 K (vibrations below 60 cm^-1 counted as 60): 530.0 J/(mol K)
Rotational constants (GHz): 0.905, 0.252, 0.212